## Computed vibrations (gas phase, harmonic)

### O=C(O)c1ncnc(C(F)F)n1, C5H3F2N3O2

Harmonic vibrations (cm^-1): 23, 62, 119, 127, 149, 251, 310, 370, 392, 416, 525, 578, 602, 686, 690, 718, 795, 799, 869, 972, 1013, 1016, 1128, 1150, 1162, 1184, 1266, 1304, 1376, 1391, 1400, 1442, 1489, 1598, 1616, 1861, 3137, 3209, 3677
Zero-point energy: 244 kJ/mol
Entropy at 298.15 K (vibrations below 60 cm^-1 counted as 60): 416.7 J/(mol K)
Rotational constants (GHz): 1.634, 0.645, 0.504

### O=C(O)c1ncnc(Cl)c1S(=O)(=O)COc1nnno1, C7H4ClN5O6S

Harmonic vibrations (cm^-1): 33, 42, 59, 68, 92, 103, 113, 157, 161, 184, 205, 221, 254, 284, 294, 305, 346, 359, 385, 442, 468, 485, 526, 544, 584, 588, 659, 670, 673, 686, 727, 758, 764, 777, 820, 822, 867, 958, 998, 1003, 1038, 1071, 1085, 1150, 1172, 1195, 1201, 1231, 1276, 1286, 1330, 1342, 1404, 1421, 1432, 1446, 1466, 1478, 1569, 1586, 1618, 1813, 3085, 3166, 3211, 3758
Zero-point energy: 367 kJ/mol
Entropy at 298.15 K (vibrations below 60 cm^-1 counted as 60): 559.3 J/(mol K)
Rotational constants (GHz): 0.379, 0.296, 0.285

### O=C(O)c1ncnc2c(F)cc(O)c(C(=O)O)c12, C10H5FN2O5

Harmonic vibrations (cm^-1): 60, 67, 94, 113, 143, 196, 210, 220, 256, 280, 303, 338, 357, 388, 429, 448, 478, 494, 553, 574, 586, 605, 651, 673, 690, 692, 722, 737, 775, 786, 817, 832, 845, 886, 897, 966, 990, 1090, 1151, 1195, 1196, 1215, 1253, 1267, 1310, 1342, 1386, 1400, 1435, 1455, 1472, 1499, 1528, 1605, 1620, 1671, 1758, 1832, 3210, 3226, 3460, 3626, 3766
Zero-point energy: 395 kJ/mol
Entropy at 298.15 K (vibrations below 60 cm^-1 counted as 60): 487.7 J/(mol K)
Rotational constants (GHz): 0.548, 0.472, 0.271

### O=C(O)c1ncnn1CCO, C5H7N3O3

Harmonic vibrations (cm^-1): 67, 89, 128, 166, 189, 214, 299, 346, 425, 447, 504, 565, 666, 689, 698, 700, 762, 805, 886, 905, 973, 992, 1058, 1112, 1129, 1186, 1206, 1273, 1295, 1313, 1344, 1380, 1396, 1406, 1433, 1445, 1480, 1516, 1532, 1556, 1824, 3023, 3093, 3109, 3157, 3279, 3653, 3788
Zero-point energy: 362 kJ/mol
Entropy at 298.15 K (vibrations below 60 cm^-1 counted as 60): 405.1 J/(mol K)
Rotational constants (GHz): 1.405, 1.222, 0.748

### O=C(O)c1ncsn1, C3H2N2O2S

Harmonic vibrations (cm^-1): 81, 180, 209, 390, 509, 518, 632, 662, 669, 729, 808, 836, 858, 877, 954, 1178, 1254, 1321, 1369, 1427, 1522, 1860, 3239, 3704
Zero-point energy: 154 kJ/mol
Entropy at 298.15 K (vibrations below 60 cm^-1 counted as 60): 341.9 J/(mol K)
Rotational constants (GHz): 4.686, 1.275, 1.002

### O=C(O)c1nn([C@@H](NCCO)C(=O)O)nc1F, C7H9FN4O5

Harmonic vibrations (cm^-1): 20, 34, 46, 56, 73, 87, 105, 122, 166, 183, 238, 254, 264, 282, 328, 350, 371, 404, 467, 478, 522, 582, 617, 632, 677, 696, 704, 705, 748, 772, 801, 860, 891, 902, 942, 977, 1030, 1104, 1110, 1136, 1142, 1191, 1214, 1237, 1258, 1268, 1285, 1304, 1342, 1354, 1382, 1400, 1407, 1420, 1433, 1466, 1505, 1511, 1524, 1556, 1607, 1812, 1867, 3014, 3024, 3072, 3091, 3095, 3488, 3612, 3774, 3866
Zero-point energy: 498 kJ/mol
Entropy at 298.15 K (vibrations below 60 cm^-1 counted as 60): 545.6 J/(mol K)
Rotational constants (GHz): 0.637, 0.278, 0.241